Enthalpies of homolysis of CC(=O)CNCC#N (calculated, isolated molecules, 298.15 K, machine-learned potential, ±0.5 kcal/mol)

bond: radicals formed; enthalpy of homolysis (kcal/mol)
- C-C: [CH3] + N#CCNC[C]=O; 86.0
- C-C: C[C]=O + [CH2]NCC#N; 78.0
- C-N: [CH2]C(C)=O + N#CC[NH]; 80.2
- C-N: CC(=O)C[NH] + [CH2]C#N; 74.9
- C-C: [CH2]NCC(C)=O + [C]#N; 111.6
- C-H: [CH2]C(=O)CNCC#N + [H]; 96.9
- C-H: CC(=O)[CH]NCC#N + [H]; 79.5
- N-H: CC(=O)C[N]CC#N + [H]; 97.8
- C-H: CC(=O)CN[CH]C#N + [H]; 81.7